Calculated enthalpies of homolysis (gas phase, 298.15 K, from a machine-learned potential, ±2 kJ/mol)

CSc1ccc2cc(C(=O)O)oc2c1:

{"bond": "C-S", "radicals_formed": "[CH3] + O=C(O)c1cc2ccc([S])cc2o1", "enthalpy_of_homolysis_kj_per_mol": 281}
{"bond": "C-S", "radicals_formed": "C[S] + O=C(O)c1cc2cc[c]cc2o1", "enthalpy_of_homolysis_kj_per_mol": 364}
{"bond": "C-H", "radicals_formed": "[CH2]Sc1ccc2cc(C(=O)O)oc2c1 + [H]", "enthalpy_of_homolysis_kj_per_mol": 395}
{"bond": "C-O", "radicals_formed": "CSc1ccc2cc([C]=O)oc2c1 + [OH]", "enthalpy_of_homolysis_kj_per_mol": 454}
{"bond": "O-H", "radicals_formed": "CSc1ccc2cc(C([O])=O)oc2c1 + [H]", "enthalpy_of_homolysis_kj_per_mol": 462}
{"bond": "C-C", "radicals_formed": "CSc1ccc2c[c]oc2c1 + O=[C]O", "enthalpy_of_homolysis_kj_per_mol": 470}
{"bond": "C-H", "radicals_formed": "CSc1c[c]c2cc(C(=O)O)oc2c1 + [H]", "enthalpy_of_homolysis_kj_per_mol": 476}
{"bond": "C-H", "radicals_formed": "CSc1[c]cc2cc(C(=O)O)oc2c1 + [H]", "enthalpy_of_homolysis_kj_per_mol": 477}
{"bond": "C-H", "radicals_formed": "CSc1[c]c2oc(C(=O)O)cc2cc1 + [H]", "enthalpy_of_homolysis_kj_per_mol": 481}
{"bond": "C-H", "radicals_formed": "CSc1ccc2[c]c(C(=O)O)oc2c1 + [H]", "enthalpy_of_homolysis_kj_per_mol": 506}

Cc1ccc2c(c1)SC(F)OC2F:

{"bond": "C-H", "radicals_formed": "Cc1ccc2c(c1)SC(F)O[C]2F + [H]", "enthalpy_of_homolysis_kj_per_mol": 369}
{"bond": "C-H", "radicals_formed": "[CH2]c1ccc2c(c1)SC(F)OC2F + [H]", "enthalpy_of_homolysis_kj_per_mol": 378}
{"bond": "C-H", "radicals_formed": "Cc1ccc2c(c1)S[C](F)OC2F + [H]", "enthalpy_of_homolysis_kj_per_mol": 401}
{"bond": "C-F", "radicals_formed": "Cc1ccc2c(c1)SC(F)O[CH]2 + [F]", "enthalpy_of_homolysis_kj_per_mol": 423}
{"bond": "C-C", "radicals_formed": "[CH3] + FC1OC(F)c2cc[c]cc2S1", "enthalpy_of_homolysis_kj_per_mol": 435}
{"bond": "C-F", "radicals_formed": "Cc1ccc2c(c1)S[CH]OC2F + [F]", "enthalpy_of_homolysis_kj_per_mol": 457}
{"bond": "C-H", "radicals_formed": "Cc1c[c]c2c(c1)SC(F)OC2F + [H]", "enthalpy_of_homolysis_kj_per_mol": 473}
{"bond": "C-H", "radicals_formed": "Cc1[c]cc2c(c1)SC(F)OC2F + [H]", "enthalpy_of_homolysis_kj_per_mol": 474}
{"bond": "C-H", "radicals_formed": "Cc1[c]c2c(cc1)C(F)OC(F)S2 + [H]", "enthalpy_of_homolysis_kj_per_mol": 475}

NC(=O)C1=NNCC1:

{"bond": "C-H", "radicals_formed": "NC(=O)C1=NNC[CH]1 + [H]", "enthalpy_of_homolysis_kj_per_mol": 345}
{"bond": "N-H", "radicals_formed": "NC(=O)C1=N[N]CC1 + [H]", "enthalpy_of_homolysis_kj_per_mol": 362}
{"bond": "C-H", "radicals_formed": "NC(=O)C1=NN[CH]C1 + [H]", "enthalpy_of_homolysis_kj_per_mol": 372}
{"bond": "C-N", "radicals_formed": "[NH2] + O=[C]C1=NNCC1", "enthalpy_of_homolysis_kj_per_mol": 426}
{"bond": "C-C", "radicals_formed": "N[C]=O + [C]1=NNCC1", "enthalpy_of_homolysis_kj_per_mol": 436}
{"bond": "N-H", "radicals_formed": "[NH]C(=O)C1=NNCC1 + [H]", "enthalpy_of_homolysis_kj_per_mol": 480}